Conformers (computed, isolated molecules, atoms numbered as in the SMILES, hydrogens last, ±0.4 kJ/mol):

**CC(=O)N[C@H]1CC[C@H](N)CC1**

conformer: shape, energy above the lowest (kJ/mol)
- 1: C1-C2-N4-C5 176°; C2-N4-C5-C6 159°; C7-C8-N9-H22 62°; N4 on C5 equatorial; N9 on C8 equatorial, 0.0
- 2: C1-C2-N4-C5 177°; C2-N4-C5-C6 158°; C7-C8-N9-H22 179°; N4 on C5 equatorial; N9 on C8 equatorial, 0.4
- 3: C1-C2-N4-C5 -178°; C2-N4-C5-C6 -64°; C7-C8-N9-H22 61°; N4 on C5 equatorial; N9 on C8 equatorial, 6.1
- 4: C1-C2-N4-C5 -13°; C2-N4-C5-C6 152°; C7-C8-N9-H22 61°; N4 on C5 equatorial; N9 on C8 equatorial, 9.8
- 5: C1-C2-N4-C5 14°; C2-N4-C5-C6 84°; C7-C8-N9-H22 -60°; N4 on C5 equatorial; N9 on C8 equatorial, 11.6

**CC(=O)N[C@H]1CC[C@H](S)CC1**

- 1: C1-C2-N4-C5 -174°; C2-N4-C5-C6 81°; C7-C8-S9-H22 -62°; N4 on C5 equatorial; S9 on C8 equatorial, 0.0
- 2: C1-C2-N4-C5 -176°; C2-N4-C5-C6 78°; C7-C8-S9-H22 -178°; N4 on C5 equatorial; S9 on C8 equatorial, 1.0
- 3: C1-C2-N4-C5 -177°; C2-N4-C5-C6 -64°; C7-C8-S9-H22 -62°; N4 on C5 equatorial; S9 on C8 equatorial, 6.3
- 4: C1-C2-N4-C5 -178°; C2-N4-C5-C6 -64°; C7-C8-S9-H22 57°; N4 on C5 equatorial; S9 on C8 equatorial, 6.7
- 5: C1-C2-N4-C5 -12°; C2-N4-C5-C6 153°; C7-C8-S9-H22 -63°; N4 on C5 equatorial; S9 on C8 equatorial, 11.4